## Deprotonation enthalpies (calculated, isolated molecules, 298.15 K, ±0.5 kcal/mol)

### NCC1CCCCC1Cl

ion formed: atom, deprotonation enthalpy (kcal/mol)
[NH-]CC1CCCCC1Cl: N, 389.6

### NCC1CCCCC1O

NCC1CCCCC1[O-]: O, 369.6

### NCC1CCCCC1S

NCC1CCCCC1[S-]: S, 347.6
[NH-]CC1CCCCC1S: N, 391.1